# Heats of reaction (computed, isolated molecules, 298.15 K, ±0.04 eV)

reaction,type,ΔH (eV),Gibbs energy of reaction (eV),log10 K
C=C(C)CSSCS(C)=O + O = CC(CO)CSSCS(C)=O,addition of water to the C=C bond,-0.285,0.252,-4.3
C=C(C)CSSCS(C)=O + ClCl = C=C(C)CSSCS(=O)CCl + Cl,chlorination of a saturated carbon,-0.975,-0.946,16.0
C=C(C)CSSCS(C)=O + C = C=CCSSCS(C)=O + CC,exchange of groups with methane,0.279,0.238,-4.0
C=C(C)CSSCS(C)=O + O = CS(=O)CSSCC(C)(C)O,addition of water to the C=C bond,-0.718,-0.164,2.8
COC1(OC)CCSC(Cl)(CCCc2ncccn2)C1 + O = COC1(OC)CCSC(O)(CCCc2ncccn2)C1 + Cl,exchange of chlorine for hydroxyl,0.036,0.074,-1.3
COC1(OC)CCSC(Cl)(CCCc2ncccn2)C1 = COC1(OC)C=C(CCCc2ncccn2)SCC1 + Cl,loss of hydrogen chloride,0.482,-0.024,0.4
COC1(OC)CCSC(Cl)(CCCc2ncccn2)C1 + C = CCCC1(Cl)CC(OC)(OC)CCS1 + Cc1ncccn1,exchange of groups with methane,0.147,-0.048,0.8
COC1(OC)CCSC(Cl)(CCCc2ncccn2)C1 + ClCl = COC1(OC)CCSC(Cl)(CCCc2nccc(Cl)n2)C1 + Cl,chlorination of the aromatic ring,-1.346,-1.317,22.3